## Heats of reaction, computed (gas phase, 298.15 K, from a machine-learned potential, ±3 kJ/mol)

| reaction | type | reaction enthalpy (kJ/mol) |
| --- | --- | --- |
| allylbenzene, C=CCc1ccccc1 + methane, C → ethylene, C=C + ethylbenzene, CCc1ccccc1 | exchange of groups with methane | 21 |
| allylbenzene, C=CCc1ccccc1 + chlorine, ClCl → C=CCc1cccc(Cl)c1 + hydrogen chloride, Cl | chlorination of the aromatic ring | -124 |
| CCc1cc2cccc(C(F)(F)F)c2[nH]1 + chlorine, ClCl → CCc1[nH]c2c(C(F)(F)F)cccc2c1Cl + hydrogen chloride, Cl | chlorination of the aromatic ring | -114 |
| CCc1cc2cccc(C(F)(F)F)c2[nH]1 + chlorine, ClCl → FC(F)(F)c1cccc2cc(CCCl)[nH]c12 + hydrogen chloride, Cl | chlorination of a saturated carbon | -121 |